**Acidities of CC(=O)C=S (calculated, isolated molecules, 298.15 K, ±0.4 kcal/mol)**

ion formed: atom | deprotonation enthalpy (kcal/mol)
- [CH2-]C(=O)C=S: C | 353.4